**Calculated conformers (isolated molecules, atoms numbered as in the SMILES, hydrogens last, machine-learned potential, ±0.1 kcal/mol)**

**FC(F)(F)O/N=C/c1ccnc(CCn2cncn2)c1**

| conformer | shape | relative energy (kcal/mol) |
| --- | --- | --- |
| 1 | F1-C2-O5-N6 179°; C2-O5-N6-C7 180°; N6-C7-C8-C9 2°; N11-C12-C13-C14 78°; C12-C13-C14-N15 59° | 0.00 |
| 2 | F1-C2-O5-N6 -61°; C2-O5-N6-C7 -179°; N6-C7-C8-C9 -1°; N11-C12-C13-C14 -78°; C12-C13-C14-N15 -58° | 0.00 |
| 3 | F1-C2-O5-N6 180°; C2-O5-N6-C7 177°; N6-C7-C8-C9 -6°; N11-C12-C13-C14 -75°; C12-C13-C14-N15 -57° | 0.02 |
| 4 | F1-C2-O5-N6 -61°; C2-O5-N6-C7 177°; N6-C7-C8-C9 176°; N11-C12-C13-C14 71°; C12-C13-C14-N15 57° | 0.29 |
| 5 | F1-C2-O5-N6 -61°; C2-O5-N6-C7 179°; N6-C7-C8-C9 175°; N11-C12-C13-C14 69°; C12-C13-C14-N15 57° | 0.29 |

**FC(F)(F)O/N=C\c1ccnc(CCn2cncn2)c1**

| conformer | shape | relative energy (kcal/mol) |
| --- | --- | --- |
| 1 | F1-C2-O5-N6 179°; C2-O5-N6-C7 -177°; N6-C7-C8-C9 166°; N11-C12-C13-C14 -78°; C12-C13-C14-N15 -58° | 0.00 |
| 2 | F1-C2-O5-N6 61°; C2-O5-N6-C7 180°; N6-C7-C8-C9 -3°; N11-C12-C13-C14 -61°; C12-C13-C14-N15 179° | 2.05 |